# Computed conformers (gas phase, atoms numbered as in the SMILES, hydrogens last, ±0.1 kcal/mol)

## CC(=O)N[C@H](CCc1cocn1)c1ccc(C)s1

| conformer | shape | energy above the lowest (kcal/mol) |
| --- | --- | --- |
| 1 | C1-C2-N4-C5 -176°; C2-N4-C5-C6 -104°; N4-C5-C6-C7 67°; C5-C6-C7-C8 74°; C6-C7-C8-C9 -103° | 0.00 |
| 2 | C1-C2-N4-C5 -173°; C2-N4-C5-C6 -106°; N4-C5-C6-C7 67°; C5-C6-C7-C8 74°; C6-C7-C8-C9 -102° | 0.06 |
| 3 | C1-C2-N4-C5 -179°; C2-N4-C5-C6 -79°; N4-C5-C6-C7 168°; C5-C6-C7-C8 76°; C6-C7-C8-C9 -116° | 1.58 |
| 4 | C1-C2-N4-C5 -174°; C2-N4-C5-C6 -100°; N4-C5-C6-C7 61°; C5-C6-C7-C8 176°; C6-C7-C8-C9 119° | 2.22 |
| 5 | C1-C2-N4-C5 -179°; C2-N4-C5-C6 -87°; N4-C5-C6-C7 174°; C5-C6-C7-C8 -65°; C6-C7-C8-C9 108° | 2.26 |

## CS(=O)(=O)C#CCc1ccc(C#N)cc1

| conformer | shape | energy above the lowest (kcal/mol) |
| --- | --- | --- |
| 1 | C6-C7-C8-C9 -156° | 0.00 |
| 2 | C6-C7-C8-C9 96° | 0.55 |
| 3 | C6-C7-C8-C9 -97° | 0.85 |
| 4 | C6-C7-C8-C9 -89° | 0.88 |

## OC[C@H]1CCOO[C@H](OC[C@H]2CNc3c2nnc2ccccc32)C1

| conformer | shape | energy above the lowest (kcal/mol) |
| --- | --- | --- |
| 1 | H25-O1-C2-C3 66°; O1-C2-C3-C4 59°; O7-C8-O9-C10 63°; C8-O9-C10-C11 -153°; O9-C10-C11-C12 61° | 0.00 |
| 2 | H25-O1-C2-C3 -43°; O1-C2-C3-C4 -46°; O7-C8-O9-C10 66°; C8-O9-C10-C11 -152°; O9-C10-C11-C12 63°; hydrogen bond O1-H···O7 1.95 Å | 0.54 |
| 3 | H25-O1-C2-C3 -65°; O1-C2-C3-C4 180°; O7-C8-O9-C10 60°; C8-O9-C10-C11 172°; O9-C10-C11-C12 -55° | 1.59 |
| 4 | H25-O1-C2-C3 -61°; O1-C2-C3-C4 -180°; O7-C8-O9-C10 -59°; C8-O9-C10-C11 -149°; O9-C10-C11-C12 -52° | 1.65 |
| 5 | H25-O1-C2-C3 -176°; O1-C2-C3-C4 61°; O7-C8-O9-C10 48°; C8-O9-C10-C11 74°; O9-C10-C11-C12 -73° | 2.70 |

## OC[C@H]1CCOO[C@H](OC[C@@H]2CNc3c2nnc2ccccc32)C1

| conformer | shape | energy above the lowest (kcal/mol) |
| --- | --- | --- |
| 1 | H25-O1-C2-C3 70°; O1-C2-C3-C4 61°; O7-C8-O9-C10 86°; C8-O9-C10-C11 -68°; O9-C10-C11-C12 -57° | 0.00 |
| 2 | H25-O1-C2-C3 -178°; O1-C2-C3-C4 -60°; O7-C8-O9-C10 82°; C8-O9-C10-C11 108°; O9-C10-C11-C12 58° | 0.17 |
| 3 | H25-O1-C2-C3 -177°; O1-C2-C3-C4 -59°; O7-C8-O9-C10 85°; C8-O9-C10-C11 -69°; O9-C10-C11-C12 -56° | 0.34 |
| 4 | H25-O1-C2-C3 65°; O1-C2-C3-C4 55°; O7-C8-O9-C10 73°; C8-O9-C10-C11 -172°; O9-C10-C11-C12 -64° | 0.61 |
| 5 | H25-O1-C2-C3 69°; O1-C2-C3-C4 55°; O7-C8-O9-C10 65°; C8-O9-C10-C11 175°; O9-C10-C11-C12 57° | 1.05 |

## OC[C@H]1CCOO[C@@H](OC[C@H]2CNc3c2nnc2ccccc32)C1

| conformer | shape | energy above the lowest (kcal/mol) |
| --- | --- | --- |
| 1 | H25-O1-C2-C3 -177°; O1-C2-C3-C4 -63°; O7-C8-O9-C10 -61°; C8-O9-C10-C11 -175°; O9-C10-C11-C12 -56° | 0.00 |
| 2 | H25-O1-C2-C3 -173°; O1-C2-C3-C4 64°; O7-C8-O9-C10 80°; C8-O9-C10-C11 -78°; O9-C10-C11-C12 -36° | 2.29 |
| 3 | H25-O1-C2-C3 -178°; O1-C2-C3-C4 62°; O7-C8-O9-C10 -59°; C8-O9-C10-C11 -53°; O9-C10-C11-C12 87° | 3.41 |
| 4 | H25-O1-C2-C3 68°; O1-C2-C3-C4 61°; O7-C8-O9-C10 -54°; C8-O9-C10-C11 119°; O9-C10-C11-C12 -166° | 3.70 |
| 5 | H25-O1-C2-C3 -178°; O1-C2-C3-C4 62°; O7-C8-O9-C10 -59°; C8-O9-C10-C11 -172°; O9-C10-C11-C12 67° | 4.26 |

## OC[C@H]1CCOO[C@@H](OC[C@@H]2CNc3c2nnc2ccccc32)C1

| conformer | shape | energy above the lowest (kcal/mol) |
| --- | --- | --- |
| 1 | H25-O1-C2-C3 -69°; O1-C2-C3-C4 -62°; O7-C8-O9-C10 -83°; C8-O9-C10-C11 71°; O9-C10-C11-C12 41° | 0.00 |
| 2 | H25-O1-C2-C3 -68°; O1-C2-C3-C4 177°; O7-C8-O9-C10 -63°; C8-O9-C10-C11 159°; O9-C10-C11-C12 -61° | 0.19 |
| 3 | H25-O1-C2-C3 76°; O1-C2-C3-C4 176°; O7-C8-O9-C10 -75°; C8-O9-C10-C11 169°; O9-C10-C11-C12 -63° | 2.82 |
| 4 | H25-O1-C2-C3 -69°; O1-C2-C3-C4 -61°; O7-C8-O9-C10 -64°; C8-O9-C10-C11 83°; O9-C10-C11-C12 -97° | 3.43 |
| 5 | H25-O1-C2-C3 68°; O1-C2-C3-C4 50°; O7-C8-O9-C10 -73°; C8-O9-C10-C11 166°; O9-C10-C11-C12 -69° | 4.36 |